## Bond strengths (computed, gas phase, 298.15 K, ±0.4 kcal/mol)

### F[SiH2]Cc1ccc(F)cc1

| bond | radicals formed | bond dissociation enthalpy (kcal/mol) |
| --- | --- | --- |
| F-Si | [F] (fluorine atom) + Fc1ccc(C[SiH2])cc1 | 155.3 |
| C-F | F[SiH2]Cc1cc[c]cc1 + [F] (fluorine atom) | 126.6 |
| C-H | F[SiH2]Cc1c[c]c(F)cc1 + [H] (hydrogen atom) | 115.2 |
| C-H | F[SiH2]Cc1[c]cc(F)cc1 + [H] (hydrogen atom) | 113.0 |
| C-C | [CH2][SiH2]F + Fc1cc[c]cc1 | 102.2 |
| Si-H | F[SiH]Cc1ccc(F)cc1 + [H] (hydrogen atom) | 95.0 |
| C-H | F[SiH2][CH]c1ccc(F)cc1 + [H] (hydrogen atom) | 88.5 |
| C-Si | F[SiH2] + [CH2]c1ccc(F)cc1 | 80.5 |

### N#CC[SiH2]C(=O)O

| bond | radicals formed | bond dissociation enthalpy (kcal/mol) |
| --- | --- | --- |
| C-C | [C]#N + [CH2][SiH2]C(=O)O | 118.9 |
| C-O | N#CC[SiH2][C]=O + [OH] (hydroxyl radical) | 103.2 |
| O-H | N#CC[SiH2]C([O])=O + [H] (hydrogen atom) | 94.1 |
| C-H | N#C[CH][SiH2]C(=O)O + [H] (hydrogen atom) | 93.4 |
| Si-H | N#CC[SiH]C(=O)O + [H] (hydrogen atom) | 92.1 |
| C-Si | N#CC[SiH2] + O=[C]O | 83.6 |
| C-Si | [CH2]C#N + O=C(O)[SiH2] | 81.1 |

### N#CC[SiH2]CF

| bond | radicals formed | bond dissociation enthalpy (kcal/mol) |
| --- | --- | --- |
| C-C | [C]#N + [CH2][SiH2]CF | 120.0 |
| C-F | [CH2][SiH2]CC#N + [F] (fluorine atom) | 103.7 |
| C-H | N#CC[SiH2][CH]F + [H] (hydrogen atom) | 95.2 |
| C-H | N#C[CH][SiH2]CF + [H] (hydrogen atom) | 93.8 |
| Si-H | N#CC[SiH]CF + [H] (hydrogen atom) | 93.7 |
| C-Si | N#CC[SiH2] + [CH2]F | 85.0 |
| C-Si | [CH2]C#N + FC[SiH2] | 83.1 |

### N#CC[SiH2]Cc1cccs1

| bond | radicals formed | bond dissociation enthalpy (kcal/mol) |
| --- | --- | --- |
| C-C | [C]#N + [CH2][SiH2]Cc1cccs1 | 121.6 |
| C-H | N#CC[SiH2]Cc1cc[c]s1 + [H] (hydrogen atom) | 117.8 |
| C-H | N#CC[SiH2]Cc1[c]ccs1 + [H] (hydrogen atom) | 116.0 |
| C-H | N#CC[SiH2]Cc1c[c]cs1 + [H] (hydrogen atom) | 115.4 |
| C-C | [CH2][SiH2]CC#N + [c]1cccs1 | 107.7 |
| C-H | N#C[CH][SiH2]Cc1cccs1 + [H] (hydrogen atom) | 93.9 |
| Si-H | N#CC[SiH]Cc1cccs1 + [H] (hydrogen atom) | 93.2 |
| C-H | N#CC[SiH2][CH]c1cccs1 + [H] (hydrogen atom) | 85.3 |
| C-Si | [CH2]C#N + [SiH2]Cc1cccs1 | 85.0 |
| C-Si | N#CC[SiH2] + [CH2]c1cccs1 | 77.0 |

### N#C[SiH2]CC(=O)O

| bond | radicals formed | bond dissociation enthalpy (kcal/mol) |
| --- | --- | --- |
| C-Si | [C]#N + O=C(O)C[SiH2] | 123.1 |
| O-H | N#C[SiH2]CC([O])=O + [H] (hydrogen atom) | 111.0 |
| C-O | N#C[SiH2]C[C]=O + [OH] (hydroxyl radical) | 109.8 |
| C-H | N#C[SiH2][CH]C(=O)O + [H] (hydrogen atom) | 96.6 |
| Si-H | N#C[SiH]CC(=O)O + [H] (hydrogen atom) | 93.2 |
| C-C | [CH2][SiH2]C#N + O=[C]O | 91.2 |
| C-Si | N#C[SiH2] + [CH2]C(=O)O | 84.9 |

### N#C[SiH2]CCN

| bond | radicals formed | bond dissociation enthalpy (kcal/mol) |
| --- | --- | --- |
| C-Si | [C]#N + NCC[SiH2] | 125.5 |
| N-H | N#C[SiH2]CC[NH] + [H] (hydrogen atom) | 100.8 |
| C-H | N#C[SiH2][CH]CN + [H] (hydrogen atom) | 97.4 |
| Si-H | N#C[SiH]CCN + [H] (hydrogen atom) | 92.5 |
| C-H | N#C[SiH2]C[CH]N + [H] (hydrogen atom) | 92.2 |
| C-Si | N#C[SiH2] + [CH2]CN | 90.3 |
| C-N | [CH2]C[SiH2]C#N + [NH2] (amino radical) | 85.4 |
| C-C | [CH2][SiH2]C#N + [CH2]N | 82.1 |

### N#C[SiH2]CCO

| bond | radicals formed | bond dissociation enthalpy (kcal/mol) |
| --- | --- | --- |
| C-Si | [C]#N + OCC[SiH2] | 124.7 |
| O-H | N#C[SiH2]CC[O] + [H] (hydrogen atom) | 106.3 |
| C-H | N#C[SiH2][CH]CO + [H] (hydrogen atom) | 98.0 |
| C-H | N#C[SiH2]C[CH]O + [H] (hydrogen atom) | 94.3 |
| C-O | [CH2]C[SiH2]C#N + [OH] (hydroxyl radical) | 93.1 |
| Si-H | N#C[SiH]CCO + [H] (hydrogen atom) | 92.6 |
| C-Si | N#C[SiH2] + [CH2]CO | 89.3 |
| C-C | [CH2][SiH2]C#N + [CH2]O | 85.5 |

### N#Cc1ccc(C[SiH2]Cc2ccccc2)cc1

| bond | radicals formed | bond dissociation enthalpy (kcal/mol) |
| --- | --- | --- |
| C-C | [C]#N + [c]1ccc(C[SiH2]Cc2ccccc2)cc1 | 135.1 |
| C-H | N#Cc1[c]cc(C[SiH2]Cc2ccccc2)cc1 + [H] (hydrogen atom) | 114.2 |
| C-H | N#Cc1ccc(C[SiH2]Cc2cc[c]cc2)cc1 + [H] (hydrogen atom) | 113.3 |
| C-H | N#Cc1c[c]c(C[SiH2]Cc2ccccc2)cc1 + [H] (hydrogen atom) | 113.1 |
| C-H | N#Cc1ccc(C[SiH2]Cc2c[c]ccc2)cc1 + [H] (hydrogen atom) | 112.5 |
| C-H | N#Cc1ccc(C[SiH2]Cc2[c]cccc2)cc1 + [H] (hydrogen atom) | 112.4 |
| C-C | N#Cc1cc[c]cc1 + [CH2][SiH2]Cc1ccccc1 | 104.0 |
| C-C | [CH2][SiH2]Cc1ccc(C#N)cc1 + [c]1ccccc1 (phenyl radical) | 102.9 |
| Si-H | N#Cc1ccc(C[SiH]Cc2ccccc2)cc1 + [H] (hydrogen atom) | 92.9 |
| C-H | N#Cc1ccc([CH][SiH2]Cc2ccccc2)cc1 + [H] (hydrogen atom) | 87.6 |
| C-H | N#Cc1ccc(C[SiH2][CH]c2ccccc2)cc1 + [H] (hydrogen atom) | 87.5 |
| C-Si | N#Cc1ccc(C[SiH2])cc1 + [CH2]c1ccccc1 (benzyl radical) | 78.7 |
| C-Si | [CH2]c1ccc(C#N)cc1 + [SiH2]Cc1ccccc1 | 78.2 |